**Geometry (computed, gas phase, Å, at the energy minimum)**

COC[C@@H]1C[N@]1S, C4H9NOS

16
C4H9NOS
H 0.4161 0.1803 1.9618
H 1.1189 -2.1836 0.0779
H -0.9047 -1.4346 -0.8605
C -1.8889 0.9793 -0.8690
H -1.4168 1.4067 -1.7585
H -2.4135 1.7604 -0.3271
O -0.9239 0.4341 0.0053
H -2.6049 0.2149 -1.1843
H 0.2303 -0.2611 -1.5541
C 0.8672 -1.1493 0.2783
H 1.4046 -1.2927 2.4413
H 0.9806 1.7048 0.1175
S 2.2397 1.2355 0.0105
C -0.2163 -0.6177 -0.6161
C 1.0641 -0.6302 1.6581
N 2.0476 -0.3466 0.6189

Rotational constants (GHz): 3.354, 1.587, 1.257

C[C@@]1(F)[C@@H](O)CC[C@@H](C(=O)O)[C@@H](NN)N1C#N, C9H15FN4O3

32
C9H15FN4O3
C 0.6523 1.0894 -0.0226
C 0.1463 -2.1975 0.3309
N 0.6824 1.4880 -1.4196
C 1.5797 -0.1002 0.2541
H -3.3555 0.1242 0.6941
H -1.2011 -0.7112 -1.3870
O 3.3542 1.4718 0.4544
O 3.6929 -0.2560 -0.9244
C -2.7247 0.0704 1.5778
H -1.8957 -2.2217 0.8885
H 2.1331 -2.0318 -0.4274
H 0.0039 -3.1602 -0.1609
H -1.0839 1.3235 -2.3782
F -0.5642 -0.4014 2.3592
C -1.4838 1.9893 0.2506
H 1.0734 1.9384 0.5147
N -0.7315 0.9126 0.4779
O -1.7737 -1.3303 -0.9006
H 4.2460 1.6647 0.1390
H 0.4706 -2.4010 1.3528
H 0.4982 2.4803 -1.4824
H 0.1906 0.6251 -3.1346
H -2.7911 1.0018 2.1349
C -1.2958 -0.2201 1.1807
N -2.0624 2.9555 -0.0418
H -3.0655 -0.7451 2.2102
H 0.9532 -1.2663 -1.4478
C -1.2204 -1.5349 0.3759
H 1.6168 -0.2315 1.3391
C 1.2282 -1.4274 -0.4070
C 2.9738 0.3337 -0.1660
N -0.2464 0.7677 -2.2345

Rotational constants (GHz): 0.681, 0.417, 0.362

C[C@@]1(F)[C@@H](O)CC[C@@H](C(=O)O)[C@H](NN)N1C#N, C9H15FN4O3

32
C9H15FN4O3
F 1.6654 0.0083 1.0859
H -1.1286 -2.5108 1.8537
O 0.3876 -2.7273 -2.7917
H -1.1980 -2.7435 -0.4913
H -1.9110 -1.1780 -0.1984
C -0.7933 2.2089 0.2030
O -1.6762 -0.0441 2.3965
C -0.4658 -1.8503 1.2940
C 0.4369 0.5578 1.4469
N 1.3108 0.8147 -1.7407
H 1.0418 2.7764 -1.3001
N -0.1993 1.0137 0.2136
C -0.3951 -0.5579 2.0929
H -2.1149 0.1819 1.5712
H -0.2414 2.1021 2.7718
H 0.9509 2.3851 -2.8865
N 1.4495 2.1980 -2.0277
H 0.5204 -2.3172 1.2848
C 0.0802 0.4094 -1.1187
C 0.6955 1.6933 2.4042
H 1.0441 -1.4916 -0.8371
C -0.2526 -1.5793 -2.5035
N -1.3423 3.2347 0.1752
H -0.7390 0.7557 -1.7488
C 0.0550 -1.1150 -1.0969
H 0.0618 -0.7781 3.0583
H 0.1081 -2.9813 -3.6808
O -1.0148 -1.0457 -3.2647
H 1.2670 1.3041 3.2435
H 1.2668 2.4772 1.9121
H 2.1031 0.5344 -1.1800
C -0.9727 -1.7356 -0.1409

Rotational constants (GHz): 0.645, 0.422, 0.333

C[C@@]1(F)[C@@H](O)CC[C@H](C(=O)O)[C@@H](NN)N1C#N, C9H15FN4O3

32
C9H15FN4O3
C 0.7054 1.3012 -1.7253
O 1.6792 -0.4704 3.1066
H -0.6586 -0.6973 -3.3037
H -0.6362 2.1575 -0.3016
C -0.0697 -0.8607 0.8004
H -1.4565 -3.5740 1.6493
C 1.0312 1.4626 0.8637
H 1.0563 -0.5407 -3.6764
C 0.6551 0.1296 2.9165
H -1.9495 -1.1692 1.4866
F 1.7862 -0.6884 -1.1113
H 1.1965 2.2811 1.5653
H 0.4659 -1.9800 -2.8043
N -1.0533 -1.6472 1.4754
N -0.4285 -0.6609 -0.6370
C 0.3440 -0.9082 -2.9417
H -1.0331 1.8304 -2.4280
H 2.0020 0.9987 0.6903
N -1.1458 -2.9521 0.9175
C 0.0975 0.4575 1.5517
H 1.7267 1.4795 -2.0653
N -2.7701 0.0793 -1.0796
C 0.4468 2.0533 -0.4224
H -0.8844 0.9197 1.6806
O -0.1025 0.6259 3.9125
H 0.3379 0.3818 4.7369
C -1.6712 -0.2541 -0.8802
H 0.8626 -1.4140 0.7964
H -1.8226 -2.9800 0.1634
O -0.1266 1.8095 -2.7498
C 0.5849 -0.2323 -1.6172
H 0.8306 3.0621 -0.5694

Rotational constants (GHz): 0.688, 0.392, 0.337